## Deprotonation enthalpies of O=CCC(=O)C1CO1 (calculated, isolated molecules, 298.15 K, machine-learned potential, ±1.9 kJ/mol)

ion formed: atom; deprotonation enthalpy (kJ/mol)
O=C[CH-]C(=O)C1CO1: C; 1393
O=CCC(=O)[C-]1CO1: C; 1538